## Conformers of C=CCN/C=C/c1cccs1 (calculated, isolated molecules, atoms numbered as in the SMILES, hydrogens last, machine-learned potential, ±0.4 kJ/mol)

conformer	shape	energy above the lowest (kJ/mol)
1	C1-C2-C3-N4 -119°; C2-C3-N4-C5 178°; C3-N4-C5-C6 13°; C5-C6-C7-C8 175°	0.0
2	C1-C2-C3-N4 -1°; C2-C3-N4-C5 -74°; C3-N4-C5-C6 -6°; C5-C6-C7-C8 -172°	2.0
3	C1-C2-C3-N4 -12°; C2-C3-N4-C5 -178°; C3-N4-C5-C6 -13°; C5-C6-C7-C8 -178°	2.2
4	C1-C2-C3-N4 -125°; C2-C3-N4-C5 -72°; C3-N4-C5-C6 -13°; C5-C6-C7-C8 -175°	2.8